## Conformers, computed (isolated molecules, atoms numbered as in the SMILES, hydrogens last, ±0.4 kJ/mol)

### C=CCCC[C@@H](Br)NC(C)=O

conformer: shape | relative energy (kJ/mol)
1: C1-C2-C3-C4 119°; C2-C3-C4-C5 -65°; C3-C4-C5-C6 -179°; C4-C5-C6-Br7 172°; C5-C6-N8-C9 150° | 0.0
2: C1-C2-C3-C4 -124°; C2-C3-C4-C5 55°; C3-C4-C5-C6 51°; C4-C5-C6-Br7 58°; C5-C6-N8-C9 160° | 0.7
3: C1-C2-C3-C4 -118°; C2-C3-C4-C5 -179°; C3-C4-C5-C6 175°; C4-C5-C6-Br7 63°; C5-C6-N8-C9 152° | 0.8
4: C1-C2-C3-C4 119°; C2-C3-C4-C5 -176°; C3-C4-C5-C6 -60°; C4-C5-C6-Br7 176°; C5-C6-N8-C9 162° | 5.2
5: C1-C2-C3-C4 114°; C2-C3-C4-C5 88°; C3-C4-C5-C6 -62°; C4-C5-C6-Br7 177°; C5-C6-N8-C9 149° | 5.3

### Cc1ccc(C2=C[C@@H]2c2ccncc2)cc1

1: C4-C5-C6-C7 -6°; C7-C8-C9-C10 150° | 0.0
2: C4-C5-C6-C7 -7°; C7-C8-C9-C10 -33° | 0.0

### C=C[C@@H](S)OC(=O)CF

1: C1-C2-C3-S4 -117°; C2-C3-S4-H14 -162°; C2-C3-O5-C6 163°; C3-O5-C6-O7 0°; O5-C6-C8-F9 4° | 0.0
2: C1-C2-C3-S4 115°; C2-C3-S4-H14 -170°; C2-C3-O5-C6 164°; C3-O5-C6-O7 0°; O5-C6-C8-F9 3° | 3.6
3: C1-C2-C3-S4 23°; C2-C3-S4-H14 -161°; C2-C3-O5-C6 161°; C3-O5-C6-O7 -1°; O5-C6-C8-F9 8° | 4.8
4: C1-C2-C3-S4 -117°; C2-C3-S4-H14 47°; C2-C3-O5-C6 95°; C3-O5-C6-O7 0°; O5-C6-C8-F9 178° | 6.8
5: C1-C2-C3-S4 124°; C2-C3-S4-H14 49°; C2-C3-O5-C6 91°; C3-O5-C6-O7 2°; O5-C6-C8-F9 -179° | 8.3

16
C=C[C@@H](S)OC(=O)CF conformer 1, 0.0 kJ/mol
C 1.988 -0.070 -1.659
C 0.790 0.442 -1.927
C -0.372 0.419 -0.990
S -1.704 -0.557 -1.738
O 0.065 -0.131 0.259
C -0.740 0.098 1.294
O -1.771 0.719 1.255
C -0.239 -0.519 2.579
F 0.989 -1.112 2.445
H 2.781 -0.010 -2.389
H 2.199 -0.549 -0.715
H 0.585 0.916 -2.879
H -0.758 1.420 -0.810
H -2.670 -0.067 -0.953
H -0.965 -1.266 2.899
H -0.180 0.267 3.330

16
C=C[C@@H](S)OC(=O)CF conformer 2, 3.6 kJ/mol
C 2.391 1.673 0.707
C 1.088 1.613 0.447
C 0.265 0.409 0.753
S -0.946 0.827 2.033
O -0.376 0.026 -0.483
C -0.883 -1.204 -0.501
O -0.845 -1.989 0.413
C -1.547 -1.557 -1.811
F -1.449 -0.565 -2.749
H 2.915 0.833 1.144
H 2.963 2.563 0.495
H 0.561 2.450 0.008
H 0.872 -0.423 1.100
H -1.333 -0.436 2.248
H -2.598 -1.759 -1.610
H -1.076 -2.462 -2.193

16
C=C[C@@H](S)OC(=O)CF conformer 3, 4.8 kJ/mol
C -0.893 2.974 -0.140
C -0.680 1.735 -0.573
C 0.315 0.770 -0.008
S 0.761 1.162 1.695
O -0.306 -0.531 -0.115
C 0.533 -1.563 -0.052
O 1.729 -1.485 0.072
C -0.163 -2.902 -0.129
F -1.496 -2.798 -0.425
H -0.357 3.385 0.704
H -1.612 3.608 -0.636
H -1.230 1.346 -1.421
H 1.228 0.746 -0.600
H 1.889 0.444 1.683
H -0.049 -3.393 0.837
H 0.332 -3.497 -0.894

16
C=C[C@@H](S)OC(=O)CF conformer 4, 6.8 kJ/mol
C 1.281 -1.723 -0.290
C 1.746 -0.619 0.289
C 1.042 0.699 0.292
S 1.981 1.964 -0.585
O -0.265 0.590 -0.287
C -1.275 0.393 0.587
O -1.163 0.314 1.775
C -2.568 0.301 -0.190
F -3.611 0.061 0.656
H 0.330 -1.734 -0.803
H 1.847 -2.641 -0.257
H 2.702 -0.618 0.797
H 0.939 1.071 1.311
H 2.243 1.212 -1.661
H -2.495 -0.508 -0.916
H -2.735 1.239 -0.719

### O=C[C@@H]1CN1c1ccc(C(F)(F)F)cc1

1: O1-C2-C3-C4 -139°; C4-N5-C6-C7 -53°; C8-C9-C10-F11 153° | 0.0
2: O1-C2-C3-C4 -147°; C4-N5-C6-C7 -138°; C8-C9-C10-F11 -39° | 6.1
3: O1-C2-C3-C4 31°; C4-N5-C6-C7 -139°; C8-C9-C10-F11 -60° | 11.0
4: O1-C2-C3-C4 -140°; C4-N5-C6-C7 33°; C8-C9-C10-F11 -160° | 14.2
5: O1-C2-C3-C4 -140°; C4-N5-C6-C7 15°; C8-C9-C10-F11 130° | 14.4

### O=C[C@@H]1C[C@H]1Cl

conformer: shape; relative energy (kJ/mol)
1: O1-C2-C3-C4 32°; 0.0
2: O1-C2-C3-C4 -69°; 23.6

11
O=C[C@@H]1C[C@H]1Cl conformer 1, 0.0 kJ/mol
O -0.298 -1.781 1.231
C -0.598 -0.616 1.359
C -0.302 0.410 0.336
C -0.316 -0.035 -1.119
C 0.973 0.220 -0.448
Cl 1.898 1.639 -0.875
H -1.114 -0.266 2.268
H -0.596 1.426 0.550
H -0.579 -1.068 -1.292
H -0.658 0.691 -1.839
H 1.588 -0.621 -0.170

11
O=C[C@@H]1C[C@H]1Cl conformer 2, 23.6 kJ/mol
O -0.373 0.781 2.402
C 0.379 0.377 1.550
C 0.129 0.549 0.084
C -0.999 -0.203 -0.578
C 0.423 -0.583 -0.838
Cl 1.130 -0.252 -2.404
H 1.312 -0.145 1.827
H 0.323 1.546 -0.289
H -1.591 -0.870 0.030
H -1.528 0.305 -1.369
H 0.794 -1.506 -0.415

### CCc1ccccc1C1CC1

conformer: shape | relative energy (kJ/mol)
1: C1-C2-C3-C4 93°; C7-C8-C9-C10 104° | 0.0
2: C1-C2-C3-C4 82°; C7-C8-C9-C10 -28° | 1.0
3: C1-C2-C3-C4 0°; C7-C8-C9-C10 99° | 1.8
4: C1-C2-C3-C4 -99°; C7-C8-C9-C10 78° | 1.9